Proton affinities, computed (isolated molecules, 298.15 K, from a machine-learned potential, ±0.02 eV):

**CC(=O)Oc1cccc(C(=O)NCC(C)(C)C)c1**

ion formed                            atom  proton affinity (eV)
CC(=O)Oc1cccc(C(=[OH+])NCC(C)(C)C)c1  O     9.605
CC(=[OH+])Oc1cccc(C(=O)NCC(C)(C)C)c1  O     8.728

**C=CC1C=CNC=C1**

ion formed          atom  proton affinity (eV)
C=CC1C=C[NH2+]C=C1  N     9.027

**ClC1C=C(c2ccncc2)C1**

ion formed               atom  proton affinity (eV)
ClC1C=C(c2cc[nH+]cc2)C1  N     9.733

**CCC1CC(=O)N(N(C)C)C1**

ion formed                atom  proton affinity (eV)
CCC1CC(=[OH+])N(N(C)C)C1  O     9.774
CCC1CC(=O)N([NH+](C)C)C1  N     9.755

**O=CCC(O)=CC1CCC1**

ion formed            atom  proton affinity (eV)
OC(=CC1CCC1)CC=[OH+]  O     8.675

**CC(=O)C1CCCC1[N+](=O)[O-]**

ion formed                     atom  proton affinity (eV)
CC(=[OH+])C1CCCC1[N+](=O)[O-]  O     8.816

**CCOP(=O)(O)O**

ion formed         atom  proton affinity (eV)
CCOP(O)(O)=[OH+]   O     8.944
CC[OH+]P(=O)(O)O   O     7.758
CCOP(=O)(O)[OH2+]  O     7.436